**Conformers, calculated (gas phase, atoms numbered as in the SMILES, hydrogens last, from a machine-learned potential, ±0.004 eV)**

CC(C)[C@@H]1Cc2nocc2O1:

conformer: shape; energy above the lowest (eV)
1: C1-C2-C4-C5 -61°; 0.000
2: C1-C2-C4-C5 60°; 0.019
3: C1-C2-C4-C5 61°; 0.023

CC(C)[C@@H]1N[C@@](C)(Sc2cncc3c2CCCC3)CC1(C#N)C#N:

conformer: shape | energy above the lowest (eV)
1: C1-C2-C4-N5 174°; N5-C6-S8-C9 -57°; C6-S8-C9-C10 81° | 0.000
2: C1-C2-C4-N5 173°; N5-C6-S8-C9 50°; C6-S8-C9-C10 -84° | 0.051
3: C1-C2-C4-N5 175°; N5-C6-S8-C9 43°; C6-S8-C9-C10 93° | 0.115
4: C1-C2-C4-N5 -92°; N5-C6-S8-C9 -56°; C6-S8-C9-C10 81° | 0.122
5: C1-C2-C4-N5 -61°; N5-C6-S8-C9 174°; C6-S8-C9-C10 83° | 0.134

CC(C)[C@@H]1N[C@](C)(Sc2cncc3c2CCCC3)CC1(C#N)C#N:

1: C1-C2-C4-N5 173°; N5-C6-S8-C9 -69°; C6-S8-C9-C10 -94° | 0.000
2: C1-C2-C4-N5 175°; N5-C6-S8-C9 -58°; C6-S8-C9-C10 86° | 0.071
3: C1-C2-C4-N5 176°; N5-C6-S8-C9 74°; C6-S8-C9-C10 -74° | 0.086
4: C1-C2-C4-N5 173°; N5-C6-S8-C9 -162°; C6-S8-C9-C10 -79° | 0.098
5: C1-C2-C4-N5 -81°; N5-C6-S8-C9 81°; C6-S8-C9-C10 -63° | 0.168

CC(C)[C@@H]1N[C@@H](CN)[C@@H]2CNC[C@H](N(C)C)[C@@]2(CO)N1:

1: C1-C2-C4-N5 -64°; N5-C6-C7-N8 68°; C6-C7-N8-H33 -152°; C12-C13-N14-C15 -47°; C13-C17-C18-O19 92°; hydrogen bond O19-H···N20 1.90 Å | 0.000
2: C1-C2-C4-N5 61°; N5-C6-C7-N8 -64°; C6-C7-N8-H33 -52°; C12-C13-N14-C15 101°; C13-C17-C18-O19 -172°; hydrogen bond O19-H···N5 1.81 Å | 0.056
3: C1-C2-C4-N5 54°; N5-C6-C7-N8 -63°; C6-C7-N8-H33 175°; C12-C13-N14-C15 49°; C13-C17-C18-O19 -35°; hydrogen bond O19-H···N14 2.07 Å | 0.075
4: C1-C2-C4-N5 -57°; N5-C6-C7-N8 -156°; C6-C7-N8-H33 -174°; C12-C13-N14-C15 136°; C13-C17-C18-O19 69°; C2 on C4 axial; C7 on C6 equatorial; C10 on C9 equatorial; C13 on C17 equatorial; C18 on C17 axial; C6 on C9 equatorial; N14 on C13 equatorial; C18 on C17 axial; N20 on C17 equatorial; hydrogen bond O19-H···N14 1.88 Å | 0.085
5: C1-C2-C4-N5 -73°; N5-C6-C7-N8 63°; C6-C7-N8-H33 171°; C12-C13-N14-C15 79°; C13-C17-C18-O19 88°; hydrogen bond O19-H···N20 1.94 Å | 0.102

CC(C)[C@@H]1N[C@@H](CN)[C@@H]2CNC[C@H](N(C)C)[C@]2(CO)N1:

1: C1-C2-C4-N5 -170°; N5-C6-C7-N8 -64°; C6-C7-N8-H33 170°; C12-C13-N14-C15 -42°; C13-C17-C18-O19 -73°; C2 on C4 equatorial; C7 on C6 axial; C10 on C9 axial; C13 on C17 equatorial; C18 on C17 axial; C6 on C9 equatorial; N14 on C13 equatorial; C18 on C17 equatorial; N20 on C17 axial; hydrogen bond O19-H···N14 1.91 Å | 0.000
2: C1-C2-C4-N5 63°; N5-C6-C7-N8 174°; C6-C7-N8-H33 162°; C12-C13-N14-C15 82°; C13-C17-C18-O19 -71°; C2 on C4 equatorial; C7 on C6 axial; C10 on C9 axial; C13 on C17 equatorial; C18 on C17 axial; C6 on C9 equatorial; N14 on C13 equatorial; C18 on C17 equatorial; N20 on C17 axial; hydrogen bond O19-H···N14 1.90 Å | 0.089
3: C1-C2-C4-N5 -57°; N5-C6-C7-N8 -65°; C6-C7-N8-H33 169°; C12-C13-N14-C15 146°; C13-C17-C18-O19 -86°; C2 on C4 equatorial; C7 on C6 axial; C10 on C9 axial; C13 on C17 equatorial; C18 on C17 axial; C6 on C9 equatorial; N14 on C13 equatorial; C18 on C17 equatorial; N20 on C17 axial; hydrogen bond O19-H···N20 1.97 Å | 0.177
4: C1-C2-C4-N5 -177°; N5-C6-C7-N8 62°; C6-C7-N8-H33 -66°; C12-C13-N14-C15 -33°; C13-C17-C18-O19 -65°; hydrogen bond O19-H···N14 1.93 Å | 0.201
5: C1-C2-C4-N5 58°; N5-C6-C7-N8 -180°; C6-C7-N8-H33 -76°; C12-C13-N14-C15 71°; C13-C17-C18-O19 149°; hydrogen bond O19-H···N5 1.83 Å; hydrogen bond N20-H···N11 2.22 Å | 0.222

CC(C)[C@@H]1N[C@@H](CN)[C@H]2CNC[C@H](N(C)C)[C@@]2(CO)N1:

1: C1-C2-C4-N5 -58°; N5-C6-C7-N8 -65°; C6-C7-N8-H33 -76°; C12-C13-N14-C15 15°; C13-C17-C18-O19 74°; hydrogen bond O19-H···N14 1.93 Å | 0.000
2: C1-C2-C4-N5 57°; N5-C6-C7-N8 -56°; C6-C7-N8-H33 171°; C12-C13-N14-C15 87°; C13-C17-C18-O19 83°; C2 on C4 equatorial; C7 on C6 axial; C10 on C9 equatorial; C13 on C17 axial; C18 on C17 equatorial; C6 on C9 axial; N14 on C13 equatorial; C18 on C17 axial; N20 on C17 equatorial | 0.008
3: C1-C2-C4-N5 -180°; N5-C6-C7-N8 -174°; C6-C7-N8-H33 55°; C12-C13-N14-C15 16°; C13-C17-C18-O19 75°; hydrogen bond O19-H···N14 1.93 Å | 0.030
4: C1-C2-C4-N5 -176°; N5-C6-C7-N8 -65°; C6-C7-N8-H33 170°; C12-C13-N14-C15 90°; C13-C17-C18-O19 -59° | 0.031
5: C1-C2-C4-N5 -56°; N5-C6-C7-N8 -178°; C6-C7-N8-H33 65°; C12-C13-N14-C15 99°; C13-C17-C18-O19 72°; hydrogen bond O19-H···N14 1.97 Å | 0.073